Computed reaction thermochemistry (isolated molecules, 298.15 K, machine-learned potential, ±3 kJ/mol)

| reaction | type | heat of reaction (kJ/mol) |
| --- | --- | --- |
| CCC(O)C(=O)OCN + methane, C → ethane, CC + CC(O)C(=O)OCN | exchange of groups with methane | 13 |
| CCC(O)C(=O)OCN + chlorine, ClCl → CC(Cl)C(O)C(=O)OCN + hydrogen chloride, Cl | chlorination of a saturated carbon | -123 |
| CCC(O)C(=O)OCN + methane, C → CC(=O)OCN + 1-propanol, CCCO | exchange of groups with methane | 34 |
| CCC(O)C(=O)OCN → CCC(=O)C(=O)OCN + hydrogen, [H][H] | loss of hydrogen from the alcohol | 94 |
| NC1C(S)CSC1(N)O → NC1=C(N)C(S)CS1 + water, O | loss of water | 42 |
| NC1C(S)CSC1(N)O + chlorine, ClCl → NC1C(S)(Cl)CSC1(N)O + hydrogen chloride, Cl | chlorination of a saturated carbon | -115 |
| NC1C(S)CSC1(N)O + chlorine, ClCl → NC1C(S)C(Cl)SC1(N)O + hydrogen chloride, Cl | chlorination of a saturated carbon | -118 |
| NC1C(S)CSC1(N)O + hydrogen peroxide, OO → NC1C(S)CS(=O)C1(N)O + water, O | oxidation of the sulfur atom with hydrogen peroxide | -221 |
| C=CC(CCO)OC=N + methane, C → ethylene, C=C + CC(CCO)OC=N | exchange of groups with methane | 14 |
| C=CC(CCO)OC=N + water, O → N=COC(CCO)CCO | addition of water to the C=C bond | -38 |
| C=CC(CCO)OC=N → C=CC(C=C)OC=N + water, O | loss of water | 58 |
| C=CC(CCO)OC=N + hydrogen bromide, Br → N=COC(CCO)CCBr | addition of hydrogen bromide to the C=C bond | -57 |